# Binding of pairs of molecules (calculated, isolated molecules, best geometry found, against the relaxed molecules far apart, ±0.1 kcal/mol)

pair: energy gained on contact (kcal/mol), closest contact
c1ccccc1 with NO: 3.5, C···H 2.53 Å
C#COC with COC: 4.1, H···O 2.37 Å

17
c1ccccc1 and NO, energy gained on contact 3.5 kcal/mol
C 1.464 -0.680 -0.469
C 1.317 0.502 0.250
C 0.415 1.470 -0.181
C -0.341 1.255 -1.330
C -0.197 0.071 -2.046
C 0.706 -0.896 -1.617
H 2.160 -1.435 -0.132
H 1.890 0.662 1.152
H 0.293 2.383 0.384
H -1.045 2.005 -1.661
H -0.790 -0.099 -2.933
H 0.814 -1.818 -2.170
N -1.149 -0.509 2.603
O -1.591 -0.943 1.307
H -1.958 -0.034 2.988
H -1.062 -1.371 3.131
H -0.925 -0.565 0.725

17
C#COC and COC, energy gained on contact 4.1 kcal/mol
C 0.942 -2.343 -0.016
C 1.120 -1.425 -0.774
O 1.348 -0.431 -1.579
C 0.199 -0.052 -2.367
H 0.805 -3.164 0.640
H 0.539 0.752 -3.009
H -0.127 -0.902 -2.964
H -0.591 0.289 -1.703
C -1.454 0.215 1.487
O -0.770 1.011 0.546
C 0.481 1.424 1.048
H -2.407 -0.064 1.048
H -0.883 -0.689 1.718
H -1.633 0.770 2.413
H 0.975 1.995 0.268
H 1.101 0.561 1.308
H 0.357 2.053 1.935